Reaction thermochemistry, calculated (gas phase, 298.15 K, from a machine-learned potential, ±3 kJ/mol)

reaction                                                                                   type                                             ΔH (kJ/mol)
COC(=O)c1cnc(C(N)=O)nc1 + C = COC=O + Cc1cnc(C(N)=O)nc1                                    exchange of groups with methane                  31
COC(=O)c1cnc(C(N)=O)nc1 + ClCl = COC(=O)c1cnc(C(N)=O)nc1Cl + Cl                            chlorination of the aromatic ring                -108
COC(=O)c1cnc(C)nc1 + C = COC=O + Cc1cnc(C)nc1                                              exchange of groups with methane                  36
COC(=O)c1cnc(C)nc1 + ClCl = COC(=O)c1cnc(CCl)nc1 + Cl                                      chlorination of a saturated carbon               -103
COC(=O)c1cnc(C2CC2)nc1 + C = COC=O + Cc1cnc(C2CC2)nc1                                      exchange of groups with methane                  38
COC(=O)c1cnc(C2CC2)nc1 + ClCl = COC(=O)c1cnc(C2(Cl)CC2)nc1 + Cl                            chlorination of a saturated carbon               -106
COC(=O)c1cnc(CO)nc1 + O[N+](=O)[O-] = COC(=O)c1cnc(CO)nc1[N+](=O)[O-] + O                  nitration of the aromatic ring with nitric acid  -91
COC(=O)c1cnc(CO)nc1 + ClCl = COC(=O)c1cnc(C(O)Cl)nc1 + Cl                                  chlorination of a saturated carbon               -133
COC(=O)c1cnc(Cc2ccccc2)nc1 + ClCl = COC(=O)c1cnc(C(Cl)c2ccccc2)nc1 + Cl                    chlorination of a saturated carbon               -109
COC(=O)c1cnc(Cc2ccccc2)nc1 + O[N+](=O)[O-] = COC(=O)c1cnc(Cc2ccccc2)nc1[N+](=O)[O-] + O    nitration of the aromatic ring with nitric acid  -95
COC(=O)c1cnc(Cl)nc1 + ClCl = O=C(OCCl)c1cnc(Cl)nc1 + Cl                                    chlorination of a saturated carbon               -108
COC(=O)c1cnc(Cl)nc1 + C = COC=O + Cc1cnc(Cl)nc1                                            exchange of groups with methane                  32
COC(=O)c1cnc(N(C)C)nc1 + ClCl = CN(C)c1ncc(C(=O)OCCl)cn1 + Cl                              chlorination of a saturated carbon               -118
COC(=O)c1cnc(N(C)C)nc1 + ClCl = COC(=O)c1cnc(N(C)C)nc1Cl + Cl                              chlorination of the aromatic ring                -113
COC(=O)c1cnc(S)nc1 + O = CO + O=C(O)c1cnc(S)nc1                                            hydrolysis of the C(=O)-O bond                   22
COC(=O)c1cnc(S)nc1 + ClCl = O=C(OCCl)c1cnc(S)nc1 + Cl                                      chlorination of a saturated carbon               -115
COC(=O)c1cnc([N+](=O)[O-])nc1 + ClCl = COC(=O)c1cnc([N+](=O)[O-])nc1Cl + Cl                chlorination of the aromatic ring                -102
COC(=O)c1cnc([N+](=O)[O-])nc1 + O = CO + O=C(O)c1cnc([N+](=O)[O-])nc1                      hydrolysis of the C(=O)-O bond                   27
COC(=O)c1ncc(-c2ccccc2)cn1 + O[N+](=O)[O-] = COC(=O)c1ncc(-c2cccc([N+](=O)[O-])c2)cn1 + O  nitration of the aromatic ring with nitric acid  -122
COC(=O)c1ncc(-c2ccccc2)cn1 + C = COC=O + Cc1ncc(-c2ccccc2)cn1                              exchange of groups with methane                  2
COC(=O)c1ncc(C#N)cn1 + C = COC=O + Cc1ncc(C#N)cn1                                          exchange of groups with methane                  -6
COC(=O)c1ncc(C#N)cn1 + ClCl = COC(=O)c1ncc(C#N)c(Cl)n1 + Cl                                chlorination of the aromatic ring                -120
COC(=O)c1ncc(C(C)=O)cn1 + O[N+](=O)[O-] = COC(=O)c1ncc(C(C)=O)c([N+](=O)[O-])n1 + O        nitration of the aromatic ring with nitric acid  -91
COC(=O)c1ncc(C(C)=O)cn1 + NO = COC(=O)c1ncc(C(C)=NO)cn1 + O                                oxime formation                                  -48